# Calculated dissociation curves (gas phase, molecules kept rigid in the shapes that they have in contact, zero with the same shapes far apart, from a machine-learned potential, ±0.1 kcal/mol)

## CP(C)C=N and CC, N···C

distance (Å): energy (kcal/mol)
- 3.23: -1.1
- 3.43: -1.9
- 3.63: -2.1
- 3.83: -1.9
- 4.03: -1.7
- 4.33: -1.3
- 4.63: -1.0
- 5.13: -0.6
- 5.63: -0.3
- 6.63: -0.1
- 7.63: -0.1
- 9.63: 0.0

## N#CCC(N)=S and CSC, H···S

- 1.96: -4.3
- 2.16: -7.7
- 2.36: -8.4
- 2.56: -8.0
- 2.76: -7.0
- 3.06: -5.5
- 3.36: -4.1
- 3.86: -2.5
- 4.36: -1.6
- 5.36: -0.7
- 6.36: -0.3
- 8.36: -0.1